Computed heats of reaction (gas phase, 298.15 K, ±3 kJ/mol)

reaction                                                                                heat of reaction (kJ/mol)  ΔG (kJ/mol)
CC(=O)C[Si](C)(C)C + ClCl (chlorine) → CC(=O)C(Cl)[Si](C)(C)C + Cl (hydrogen chloride)  -111.6                     -108.2
CC(=O)C[Si](C)(C)C + CN (methylamine) → CN=C(C)C[Si](C)(C)C + O (water)                 6.5                        10.8
CC(=O)CCC(=O)C#N + [H][H] (hydrogen) → CC(O)CCC(=O)C#N                                  -55.7                      -17.8
CC(=O)CCC(=O)C#N + O (water) → CC(=O)CCC(O)(O)C#N                                       -36.1                      15.5
C=CC(OC)OC=CCC(C)=O + C (methane) → C=CC(OC)OC=CCC + CC=O (acetaldehyde)                44.3                       34.2
C=CC(OC)OC=CCC(C)=O + O (water) → C=CC(OC)OC(O)CCC(C)=O                                 -70.4                      -18.3
OCC(Cl)CF → OCC=CF + Cl (hydrogen chloride)                                             68.7                       22.8
OCC(Cl)CF + O (water) → OCC(O)CF + Cl (hydrogen chloride)                               14.1                       16.7